# Conformers, calculated (isolated molecules, atoms numbered as in the SMILES, hydrogens last, ±0.004 eV)

## C#CCC[C@H](Br)c1ccccc1

conformer: shape, energy above the lowest (eV)
1: C2-C3-C4-C5 59°; C3-C4-C5-Br6 -177°; C4-C5-C7-C8 -117°, 0.000
2: C2-C3-C4-C5 -60°; C3-C4-C5-Br6 -64°; C4-C5-C7-C8 -119°, 0.010
3: C2-C3-C4-C5 178°; C3-C4-C5-Br6 -177°; C4-C5-C7-C8 -127°, 0.045
4: C2-C3-C4-C5 -175°; C3-C4-C5-Br6 -63°; C4-C5-C7-C8 -122°, 0.047
5: C2-C3-C4-C5 -177°; C3-C4-C5-Br6 67°; C4-C5-C7-C8 -94°, 0.083

## CC(C)(C)c1cc(Cl)ccn1

1: C1-C2-C5-C6 -120°, 0.000
2: C1-C2-C5-C6 -60°, 0.040

## CC(=O)OBCc1ccc(N)cc1

1: C1-C2-O4-B5 125°; C2-O4-B5-C6 -14°; O4-B5-C6-C7 -46°; B5-C6-C7-C8 -64°; C9-C10-N11-H22 -28°, 0.000
2: C1-C2-O4-B5 -152°; C2-O4-B5-C6 -179°; O4-B5-C6-C7 -96°; B5-C6-C7-C8 87°; C9-C10-N11-H22 -27°, 0.012
3: C1-C2-O4-B5 156°; C2-O4-B5-C6 167°; O4-B5-C6-C7 -98°; B5-C6-C7-C8 89°; C9-C10-N11-H22 -27°, 0.020
4: C1-C2-O4-B5 153°; C2-O4-B5-C6 173°; O4-B5-C6-C7 5°; B5-C6-C7-C8 -75°; C9-C10-N11-H22 -156°, 0.026